**Electron affinities of radicals (computed, gas phase, 298.15 K, machine-learned potential, ±2 kJ/mol)**

radical: anion; electron affinity (kJ/mol)
C=Cc1ccc2cc(C[O])oc2c1: C=Cc1ccc2cc(C[O-])oc2c1; 235.4
C=Cc1ccc2cc([O])oc2c1: C=Cc1ccc2cc([O-])oc2c1; 235.9
[CH2]S(=O)(=O)c1cc2ccc(C=C)cc2o1: C=Cc1ccc2cc(S([CH2-])(=O)=O)oc2c1; 260.0
C=Cc1ccc2cc([S])oc2c1: C=Cc1ccc2cc([S-])oc2c1; 253.7